Conformers of C1CCCC(O[C@@H]2CCC[C@H]3CCCC[C@H]3C2)CC1 (computed, gas phase, atoms numbered as in the SMILES, hydrogens last, from a machine-learned potential, ±0.1 kcal/mol)

| conformer | shape | energy above the lowest (kcal/mol) |
| --- | --- | --- |
| 1 | C4-C5-O6-C7 -176°; C5-O6-C7-C8 -176°; C10 on C11 axial; C17 on C16 equatorial | 0.00 |
| 2 | C4-C5-O6-C7 -164°; C5-O6-C7-C8 -106°; C10 on C11 axial; C17 on C16 equatorial | 0.19 |
| 3 | C4-C5-O6-C7 -112°; C5-O6-C7-C8 -164°; C10 on C11 axial; C17 on C16 equatorial | 0.29 |
| 4 | C4-C5-O6-C7 151°; C5-O6-C7-C8 -73°; C10 on C11 axial; C17 on C16 equatorial | 0.62 |
| 5 | C4-C5-O6-C7 71°; C5-O6-C7-C8 -104°; C10 on C11 axial; C17 on C16 equatorial | 1.52 |